## Calculated deprotonation enthalpies (gas phase, 298.15 K, from a machine-learned potential, ±0.5 kcal/mol)

### C#CCNC(=O)OCS

ion formed,atom,deprotonation enthalpy (kcal/mol)
C#CCNC(=O)OC[S-],S,337.4
C#CC[N-]C(=O)OCS,N,348.7
[C-]#CCNC(=O)OCS,C,367.6

### C#CCOC(=O)NCF

ion formed,atom,deprotonation enthalpy (kcal/mol)
C#CCOC(=O)[N-]CF,N,349.7
[C-]#CCOC(=O)NCF,C,369.0

### C#CCOC(=O)NCO

ion formed,atom,deprotonation enthalpy (kcal/mol)
C#CCOC(=O)[N-]CO,N,350.5
C#CCOC(=O)NC[O-],O,362.1
[C-]#CCOC(=O)NCO,C,369.4

### C#CCOC(=O)NCS

ion formed,atom,deprotonation enthalpy (kcal/mol)
C#CCOC(=O)NC[S-],S,342.4
C#CCOC(=O)[N-]CS,N,348.2
[C-]#CCOC(=O)NCS,C,369.5

### C=CCNC(=O)OC

ion formed,atom,deprotonation enthalpy (kcal/mol)
C=CC[N-]C(=O)OC,N,357.8

### C=CCNC(=O)OCO

ion formed,atom,deprotonation enthalpy (kcal/mol)
C=CC[N-]C(=O)OCO,N,351.2

### C=CCOC(=O)NCF

ion formed,atom,deprotonation enthalpy (kcal/mol)
C=CCOC(=O)[N-]CF,N,351.9

### C=CCOC(=O)NCN

ion formed,atom,deprotonation enthalpy (kcal/mol)
C=CCOC(=O)[N-]CN,N,355.6
C=CCOC(=O)NC[NH-],N,382.2

### C=CCOC(=O)NCS

ion formed,atom,deprotonation enthalpy (kcal/mol)
C=CCOC(=O)NC[S-],S,343.6
C=CCOC(=O)[N-]CS,N,350.3

### CCCNC(=O)OC

ion formed,atom,deprotonation enthalpy (kcal/mol)
CCC[N-]C(=O)OC,N,360.7

### CCCNC(=O)OCC

ion formed,atom,deprotonation enthalpy (kcal/mol)
CCC[N-]C(=O)OCC,N,360.7

### CCCNC(=O)OCF

ion formed,atom,deprotonation enthalpy (kcal/mol)
CCC[N-]C(=O)OCF,N,353.5